Computed positions (Å), relaxed molecules. Atoms in the order of the SMILES, hydrogens last

## C[C@H]1C(=O)OC[C@H]1CF

{"atoms": ["C", "C", "C", "O", "O", "C", "C", "C", "F", "H", "H", "H", "H", "H", "H", "H", "H", "H"],
 "positions": [[-0.868, 0.3, 1.756], [-0.57, 0.675, 0.316], [0.687, 1.519, 0.182], [1.133, 2.299, 0.97], [1.279, 1.263, -1.01], [0.509, 0.293, -1.743], [-0.32, -0.445, -0.697], [0.463, -1.596, -0.101], [0.741, -2.517, -1.102], [-0.052, -0.268, 2.2], [-0.994, 1.202, 2.349], [-1.78, -0.291, 1.821], [-1.383, 1.3, -0.069], [-0.121, 0.82, -2.459], [1.206, -0.349, -2.274], [-1.243, -0.833, -1.126], [1.415, -1.261, 0.313], [-0.104, -2.112, 0.671]]}

## C=C[C@H](O/C=C\[S@@](C)=O)c1ccc(N)cc1

{"atoms": ["C", "C", "C", "O", "C", "C", "S", "C", "O", "C", "C", "C", "C", "N", "C", "C", "H", "H", "H", "H", "H", "H", "H", "H", "H", "H", "H", "H", "H", "H", "H"],
 "positions": [[1.149, 2.224, 2.061], [1.629, 1.008, 1.813], [0.814, -0.147, 1.311], [1.547, -0.667, 0.185], [1.089, -1.855, -0.279], [1.268, -2.197, -1.554], [1.89, -1.046, -2.753], [3.635, -1.257, -2.371], [1.661, -1.666, -4.08], [-0.599, 0.192, 0.931], [-1.643, -0.027, 1.824], [-2.947, 0.325, 1.5], [-3.235, 0.897, 0.26], [-4.549, 1.187, -0.1], [-2.189, 1.106, -0.643], [-0.888, 0.763, -0.307], [1.792, 3.005, 2.439], [0.108, 2.463, 1.894], [2.676, 0.784, 1.984], [0.796, -0.928, 2.083], [0.616, -2.51, 0.446], [0.98, -3.159, -1.949], [3.896, -2.303, -2.515], [4.19, -0.626, -3.061], [3.803, -0.943, -1.342], [-1.439, -0.474, 2.788], [-3.749, 0.142, 2.204], [-4.644, 1.887, -0.816], [-5.168, 1.361, 0.674], [-2.4, 1.532, -1.615], [-0.089, 0.927, -1.018]]}